Enthalpies of isomers (computed, gas phase, 298.15 K)

**C7H15NO3 (±0.009 eV)**

isomer	enthalpy above the lowest of these (eV)
CC(C)[C@H](O)[C@@H](O)CC(N)=O	0.000
CC(C)[C@H](O)[C@H](O)CC(N)=O	0.025

**C12H20FNO2S (±0.012 eV)**

isomer	enthalpy above the lowest of these (eV)
NS(=O)(=O)[C@]12CCC[C@H]1[C@H]1[C@H](CCC[C@@H]1F)C2	0.000
NS(=O)(=O)[C@]12CCC[C@H]1[C@@H]1[C@H](CCC[C@@H]1F)C2	0.041
NS(=O)(=O)[C@]12CCC[C@H]1[C@H]1[C@H](CCC[C@H]1F)C2	0.108
NS(=O)(=O)[C@]12CCC[C@H]1[C@@H]1[C@@H](CCC[C@H]1F)C2	0.187

**C5H7F3OS (±0.02 eV)**

isomer	enthalpy above the lowest of these (eV)
FC(F)(F)O[C@H]1CCCS1	0.000
CSCC(=O)CC(F)(F)F	0.175
FC(F)(F)[C@H]1C[C@H](S)CO1	0.408
O=C(CCF)SCC(F)F	0.425
CCC(=S)COC(F)(F)F	0.691

**C7H12F3NO2 (±0.01 eV)**

isomer	enthalpy above the lowest of these (eV)
COCCN(C)/C=C/OC(F)(F)F	0.000
COCCN(C)/C=C\OC(F)(F)F	0.039